A distorted molecule: calculated positions (Å) and forces (kcal/mol/Å, ±0.2); atoms in the order of the SMILES, hydrogens last

COc1ccc(CC(=O)O/N=C\[SiH3])cc1

Energy above the relaxed shape: 126.2 kcal/mol

28
positions, forces
C -0.712 4.189 0.788 83.6 136.0 -28.7
O -0.678 3.075 1.521 11.1 45.1 64.1
C -0.872 2.013 0.886 -56.0 -193.6 -102.4
C -1.239 1.782 -0.606 44.0 7.0 224.4
C -1.475 0.534 -0.946 28.5 -131.1 40.9
C -1.253 -0.768 -0.217 -10.5 202.6 100.3
C -1.573 -1.993 -0.813 36.9 -84.3 -11.3
C -0.364 -2.332 -1.807 -42.9 -8.7 170.2
O -0.454 -2.596 -2.907 16.4 -11.8 -96.7
O 0.826 -2.493 -0.898 -110.5 25.0 -38.0
N 1.809 -2.803 -1.719 127.1 -2.0 21.6
C 2.887 -2.467 -1.010 -37.5 -25.0 -24.0
Si 2.713 -1.630 0.610 37.1 14.9 47.1
C -1.004 -0.431 1.286 -40.2 -216.3 -172.8
C -0.884 0.754 1.674 31.8 201.2 13.1
H -0.390 5.151 1.457 -15.8 -58.5 -31.0
H -1.604 4.508 0.316 -36.8 -10.4 -2.1
H 0.047 4.205 -0.103 -21.2 -8.5 37.2
H -1.172 2.615 -1.103 -4.8 89.3 -84.2
H -1.583 0.469 -1.937 -22.2 -20.1 -90.2
H -1.680 -2.856 0.003 3.1 38.1 -47.4
H -2.405 -1.864 -1.473 -17.6 -11.9 -2.8
H 3.843 -2.806 -1.282 22.7 -7.1 -26.9
H 2.188 -0.270 0.458 -6.0 0.5 -0.6
H 2.175 -2.375 1.757 -18.3 -4.4 -6.6
H 4.104 -1.496 1.303 -15.3 2.2 -24.1
H -0.981 -1.385 1.827 6.8 20.5 15.0
H -0.555 0.905 2.636 6.6 11.6 55.9